Computed effects of one substituent (gas phase, 298.15 K, ±0.6 kcal/mol)

**Bond dissociation enthalpy**

substituent: molecule | product | bond dissociation enthalpy (kcal/mol)
tert-butyl: CC(C)(C)C(=N)COc1ccccc1 | CC(C)(C)C(=[N])COc1ccccc1 + [H] | 91.0
H: N=CCOc1ccccc1 | [N]=CCOc1ccccc1 + [H] | 91.0
4-aminophenyl: N=C(COc1ccccc1)c1ccc(N)cc1 | [N]=C(COc1ccccc1)c1ccc(N)cc1 + [H] | 92.9
ethynyl: C#CC(=N)COc1ccccc1 | C#CC(=[N])COc1ccccc1 + [H] | 94.3
methoxy: COC(=N)COc1ccccc1 | COC(=[N])COc1ccccc1 + [H] | 101.2
hydroxy: N=C(O)COc1ccccc1 | [N]=C(O)COc1ccccc1 + [H] | 102.1

**Deprotonation enthalpy**

substituent: molecule | product | deprotonation enthalpy (kcal/mol)
4-cyanophenyl: CC(=O)CCC(C(=O)O)c1ccc(C#N)cc1 | CC(=O)CC[C-](C(=O)O)c1ccc(C#N)cc1 | 336.9
phenyl: CC(=O)CCC(C(=O)O)c1ccccc1 | CC(=O)CC[C-](C(=O)O)c1ccccc1 | 350.6
methyl: CC(=O)CCC(C)C(=O)O | CC(=O)CC[C-](C)C(=O)O | 361.3
dimethylamino: CC(=O)CCC(C(=O)O)N(C)C | CC(=O)CC[C-](C(=O)O)N(C)C | 362.6
isopropyl: CC(=O)CCC(C(=O)O)C(C)C | CC(=O)CC[C-](C(=O)O)C(C)C | 362.8
H: CC(=O)CCCC(=O)O | CC(=O)CC[CH-]C(=O)O | 362.9
aminomethyl: CC(=O)CCC(CN)C(=O)O | CC(=O)CC[C-](CN)C(=O)O | 364.1

**Proton affinity**

substituent: molecule | product | proton affinity (kcal/mol)
2-thienyl: Cc1ccc(CC(CO)c2cccs2)cc1 | Cc1ccc(CC(C[OH2+])c2cccs2)cc1 | 200.5
H: Cc1ccc(CCCO)cc1 | Cc1ccc(CCC[OH2+])cc1 | 201.3
ethynyl: C#CC(CO)Cc1ccc(C)cc1 | C#CC(C[OH2+])Cc1ccc(C)cc1 | 202.1
allyl: C=CCC(CO)Cc1ccc(C)cc1 | C=CCC(C[OH2+])Cc1ccc(C)cc1 | 203.2
isopropyl: Cc1ccc(CC(CO)C(C)C)cc1 | Cc1ccc(CC(C[OH2+])C(C)C)cc1 | 204.0
cyclobutyl: Cc1ccc(CC(CO)C2CCC2)cc1 | Cc1ccc(CC(C[OH2+])C2CCC2)cc1 | 204.5
dimethylphosphino: Cc1ccc(CC(CO)P(C)C)cc1 | Cc1ccc(CC(C[OH2+])P(C)C)cc1 | 205.1
2-hydroxyethyl: Cc1ccc(CC(CO)CCO)cc1 | Cc1ccc(CC(C[OH2+])CCO)cc1 | 216.7